## Calculated conformers (gas phase, atoms numbered as in the SMILES, hydrogens last, machine-learned potential, ±0.004 eV)

### O=[N+]([O-])c1c(C(F)F)sc(O)c1CCO

conformer	shape	ΔE (eV)
1	O1-N2-C4-C5 -26°; C4-C5-C6-F7 -68°; S9-C10-O11-H17 -147°; C10-C12-C13-C14 -78°; C12-C13-C14-O15 67°; hydrogen bond O11-H···O15 1.81 Å	0.000
2	O1-N2-C4-C5 153°; C4-C5-C6-F7 -154°; S9-C10-O11-H17 -147°; C10-C12-C13-C14 -78°; C12-C13-C14-O15 67°; hydrogen bond O11-H···O15 1.81 Å	0.007
3	O1-N2-C4-C5 -135°; C4-C5-C6-F7 39°; S9-C10-O11-H17 -148°; C10-C12-C13-C14 -73°; C12-C13-C14-O15 68°; hydrogen bond O11-H···O15 1.77 Å	0.199
4	O1-N2-C4-C5 -155°; C4-C5-C6-F7 -175°; S9-C10-O11-H17 8°; C10-C12-C13-C14 -99°; C12-C13-C14-O15 -57°	0.272

### Cc1cccc(N)c1C(=O)OCS(=O)(=O)Nc1ccccc1

conformer	shape	ΔE (eV)
1	C5-C6-N7-H29 168°; C6-C8-C9-O10 1°; C8-C9-O11-C12 173°; C9-O11-C12-S13 -102°; O11-C12-S13-O14 -59°; hydrogen bond N7-H···O10 1.87 Å	0.000
2	C5-C6-N7-H29 157°; C6-C8-C9-O10 28°; C8-C9-O11-C12 -177°; C9-O11-C12-S13 72°; O11-C12-S13-O14 145°; hydrogen bond N7-H···O10 1.97 Å; hydrogen bond N16-H···O10 2.26 Å	0.048
3	C5-C6-N7-H29 160°; C6-C8-C9-O10 25°; C8-C9-O11-C12 172°; C9-O11-C12-S13 -141°; O11-C12-S13-O14 -56°; hydrogen bond N7-H···O10 1.94 Å	0.063
4	C5-C6-N7-H29 19°; C6-C8-C9-O10 -21°; C8-C9-O11-C12 -169°; C9-O11-C12-S13 95°; O11-C12-S13-O14 -55°; hydrogen bond N7-H···O10 1.91 Å	0.103
5	C5-C6-N7-H29 -156°; C6-C8-C9-O10 141°; C8-C9-O11-C12 174°; C9-O11-C12-S13 -172°; O11-C12-S13-O14 51°	0.134

### CCc1cccc(OCC2CC2)c1

conformer	shape	ΔE (eV)
1	C1-C2-C3-C4 -88°; C6-C7-O8-C9 -2°; C7-O8-C9-C10 -178°; O8-C9-C10-C11 -82°	0.000
2	C1-C2-C3-C4 94°; C6-C7-O8-C9 179°; C7-O8-C9-C10 -179°; O8-C9-C10-C11 -82°	0.002
3	C1-C2-C3-C4 90°; C6-C7-O8-C9 -178°; C7-O8-C9-C10 179°; O8-C9-C10-C11 82°	0.002
4	C1-C2-C3-C4 102°; C6-C7-O8-C9 -179°; C7-O8-C9-C10 178°; O8-C9-C10-C11 -151°	0.003

### N#Cc1nnn(C[C@]2(CO)CCc3nc[nH]c3C2)c1F

conformer	shape	ΔE (eV)
1	N5-N6-C7-C8 -82°; N6-C7-C8-C9 54°; C7-C8-C9-O10 50°; C8-C9-O10-H25 -89°; hydrogen bond O10-H···N5 2.18 Å	0.000
2	N5-N6-C7-C8 -81°; N6-C7-C8-C9 52°; C7-C8-C9-O10 54°; C8-C9-O10-H25 -90°; hydrogen bond O10-H···N5 2.20 Å	0.006
3	N5-N6-C7-C8 -67°; N6-C7-C8-C9 -43°; C7-C8-C9-O10 -50°; C8-C9-O10-H25 -178°	0.051
4	N5-N6-C7-C8 -86°; N6-C7-C8-C9 -62°; C7-C8-C9-O10 71°; C8-C9-O10-H25 176°	0.073
5	N5-N6-C7-C8 -70°; N6-C7-C8-C9 -53°; C7-C8-C9-O10 -57°; C8-C9-O10-H25 -176°	0.076